# Enthalpies of homolysis, calculated (isolated molecules, 298.15 K, some bonds left out, ±0.5 kcal/mol)

## CSBCCN

bond	radicals formed	enthalpy of homolysis (kcal/mol)
B-S	C[S] + [BH]CCN	108.2
B-H	CS[B]CCN + hydrogen atom, [H]	102.4
N-H	CSBCC[NH] + hydrogen atom, [H]	99.5
C-B	[BH]SC + [CH2]CN	99.3
C-H	[CH2]SBCCN + hydrogen atom, [H]	95.1
C-H	CSB[CH]CN + hydrogen atom, [H]	90.8
C-H	CSBC[CH]N + hydrogen atom, [H]	87.3
C-C	[CH2]BSC + [CH2]N	73.7
C-S	methyl radical, [CH3] + NCCB[S]	70.1

## C=CN1CCC(C(C)=O)C1

bond	radicals formed	enthalpy of homolysis (kcal/mol)
C-H	[CH]=CN1CCC(C(C)=O)C1 + hydrogen atom, [H]	113.4
C-H	C=[C]N1CCC(C(C)=O)C1 + hydrogen atom, [H]	106.8
C-H	C=CN1C[CH]C(C(C)=O)C1 + hydrogen atom, [H]	98.8
C-H	[CH2]C(=O)C1CCN(C=C)C1 + hydrogen atom, [H]	96.3
C-N	vinyl radical, [CH]=C + CC(=O)C1CC[N]C1	94.9
C-H	C=CN1[CH]CC(C(C)=O)C1 + hydrogen atom, [H]	88.8
C-H	C=CN1[CH]C(C(C)=O)CC1 + hydrogen atom, [H]	88.5
C-H	C=CN1CC[C](C(C)=O)C1 + hydrogen atom, [H]	87.5
C-C	C=CN1CCC([C]=O)C1 + methyl radical, [CH3]	84.3
C-C	C=CN1C[CH]CC1 + acetyl radical, C[C]=O	80.5

## C=CCCC(=O)OC

bond	radicals formed	enthalpy of homolysis (kcal/mol)
C-H	[CH]=CCCC(=O)OC + hydrogen atom, [H]	111.0
C-H	C=[C]CCC(=O)OC + hydrogen atom, [H]	108.1
C-C	vinyl radical, [CH]=C + [CH2]CC(=O)OC	100.5
C-O	C=CCC[C]=O + methoxy radical, C[O]	100.3
C-H	[CH2]OC(=O)CCC=C + hydrogen atom, [H]	99.4
C-H	C=CC[CH]C(=O)OC + hydrogen atom, [H]	94.5
C-C	[CH2]CC=C + CO[C]=O	94.1
C-O	C=CCCC([O])=O + methyl radical, [CH3]	87.8
C-H	C=C[CH]CC(=O)OC + hydrogen atom, [H]	85.6
C-C	allyl radical, [CH2]C=C + [CH2]C(=O)OC	71.5

## O=Cc1cc2ccc(CO)cc2o1

bond	radicals formed	enthalpy of homolysis (kcal/mol)
C-H	O=Cc1[c]c2ccc(CO)cc2o1 + hydrogen atom, [H]	120.8
C-H	O=Cc1cc2ccc(CO)[c]c2o1 + hydrogen atom, [H]	115.4
C-H	O=Cc1cc2[c]cc(CO)cc2o1 + hydrogen atom, [H]	113.7
C-H	O=Cc1cc2c[c]c(CO)cc2o1 + hydrogen atom, [H]	113.5
C-C	formyl radical, [CH]=O + OCc1ccc2c[c]oc2c1	105.3
O-H	[O]Cc1ccc2cc(C=O)oc2c1 + hydrogen atom, [H]	104.9
C-C	O=Cc1cc2cc[c]cc2o1 + [CH2]O	99.5
C-H	O=[C]c1cc2ccc(CO)cc2o1 + hydrogen atom, [H]	91.4
C-H	O=Cc1cc2ccc([CH]O)cc2o1 + hydrogen atom, [H]	81.1
C-O	[CH2]c1ccc2cc(C=O)oc2c1 + hydroxyl radical, [OH]	79.9

## O=C1CC(O)CCN1S

bond	radicals formed	enthalpy of homolysis (kcal/mol)
O-H	[O]C1CCN(S)C(=O)C1 + hydrogen atom, [H]	106.9
C-H	O=C1CC(O)[CH]CN1S + hydrogen atom, [H]	100.6
C-O	O=C1C[CH]CCN1S + hydroxyl radical, [OH]	95.3
C-H	O=C1[CH]C(O)CCN1S + hydrogen atom, [H]	94.6
C-H	O=C1C[C](O)CCN1S + hydrogen atom, [H]	94.5
C-H	O=C1CC(O)C[CH]N1S + hydrogen atom, [H]	92.1
S-H	O=C1CC(O)CCN1[S] + hydrogen atom, [H]	75.4
N-S	O=C1CC(O)CC[N]1 + sulfanyl radical, [SH]	68.0

## CC(N=O)c1ccncc1

bond	radicals formed	enthalpy of homolysis (kcal/mol)
C-H	CC(N=O)c1[c]cncc1 + hydrogen atom, [H]	113.4
C-H	CC(N=O)c1c[c]ncc1 + hydrogen atom, [H]	107.4
C-H	[CH2]C(N=O)c1ccncc1 + hydrogen atom, [H]	102.7
C-C	C[CH]N=O + [c]1ccncc1	70.6
C-H	C[C](N=O)c1ccncc1 + hydrogen atom, [H]	64.7
C-C	methyl radical, [CH3] + O=N[CH]c1ccncc1	57.4
C-N	C[CH]c1ccncc1 + [N]=O	27.6